Calculated conformers of C#CC[C@@H]1C[C@@H]1/C=C/CF (isolated molecules, atoms numbered as in the SMILES, hydrogens last, machine-learned potential, ±0.1 kcal/mol)

{"conformer": "1", "shape": "C2-C3-C4-C5 154°; C5-C6-C7-C8 26°; C7-C8-C9-F10 120°", "delta_e_kcal_per_mol": 0.00}
{"conformer": "2", "shape": "C2-C3-C4-C5 -88°; C5-C6-C7-C8 150°; C7-C8-C9-F10 119°", "delta_e_kcal_per_mol": 0.17}
{"conformer": "3", "shape": "C2-C3-C4-C5 -82°; C5-C6-C7-C8 21°; C7-C8-C9-F10 0°", "delta_e_kcal_per_mol": 0.80}
{"conformer": "4", "shape": "C2-C3-C4-C5 157°; C5-C6-C7-C8 -149°; C7-C8-C9-F10 121°", "delta_e_kcal_per_mol": 1.74}